**Enthalpies of isomers, computed (gas phase, 298.15 K)**

C6H11NO (±0.008 eV):

isomer,enthalpy above the lowest of these (eV)
C=CCN/C=C\CO,0.025
C=CCN/C=C/CO,0.000

C15H12N2O2S2 (±0.04 eV):

isomer,enthalpy above the lowest of these (eV)
Oc1cc(CS[C@@H]2c3ncc4ccccc4c3[C@@H]2O)ns1,1.070
O=S(=O)(Nc1ccccc1)c1ccc2cc(S)cnc2c1,0.000

C4H4F4O3 (±0.02 eV):

isomer,enthalpy above the lowest of these (eV)
O=C(CF)OCOC(F)(F)F,0.109
O=C(COC(F)(F)F)OCF,0.000

C16H20N2O3 (±0.013 eV):

isomer,enthalpy above the lowest of these (eV)
C=C[C@@H]1CN1C#C[C@@H]1C[C@@]2([N+](=O)[O-])CCC[C@@H](C)[C@H]3O[C@@]132,0.946
C=C[C@@H]1CN1C#C[C@@H]1C[C@@]2([N+](=O)[O-])CCC[C@H](C)[C@H]3O[C@]132,0.089
C=C[C@@H]1CN1C#C[C@@H]1C[C@]2([N+](=O)[O-])CCC[C@@H](C)[C@@H]3O[C@@]132,0.065
C=C[C@@H]1CN1C#C[C@@H]1C[C@@]2([N+](=O)[O-])CCC[C@@H](C)[C@H]3O[C@]132,0.000